Reaction thermochemistry, computed (gas phase, 298.15 K, ±2 kJ/mol)

reaction: ΔH (kJ/mol); ΔG (kJ/mol); log10 K
CC(C)(CO)CCN + C ⇌ CCC(C)(C)CO + CN: 33.8; 20.3; -3.6
CC(C)(CO)CCN ⇌ CC(C)(C=O)CCN + [H][H]: 81.5; 41.7; -7.3